# Isomers (computed, isolated molecules, 298.15 K)

## C7H10F5NO2S (±1.1 kJ/mol)

| isomer | ΔH relative to the lowest isomer listed (kJ/mol) |
| --- | --- |
| CS[C@@]1(F)C[C@@H](F)C[C@](N)(OC(F)(F)F)O1 | 0 |
| CS[C@@]1(F)C[C@@H](F)C[C@@](N)(OC(F)(F)F)O1 | 6 |
| CS[C@@]1(F)C[C@H](F)C[C@@](N)(OC(F)(F)F)O1 | 9 |
| CS[C@@]1(F)C[C@H](F)C[C@](N)(OC(F)(F)F)O1 | 11 |

## C6H12OS (±1.5 kJ/mol)

| isomer | ΔH relative to the lowest isomer listed (kJ/mol) |
| --- | --- |
| CC(=O)SCC(C)C | 0 |
| CC(C)(C)CC(=O)S | 2 |
| CSC(=O)CC(C)C | 4 |
| CC(C)CC(=O)CS | 33 |
| CCCC(=O)CSC | 41 |

## C9H13NO2 (±2 kJ/mol)

| isomer | ΔH relative to the lowest isomer listed (kJ/mol) |
| --- | --- |
| CC(=O)CC[C@@H](CC#N)CC=O | 0 |
| CC(=O)C[C@@H](CC=O)CCC#N | 5 |
| N[C@@H](CO)COc1ccccc1 | 14 |
| NC[C@@H](O)COc1ccccc1 | 14 |
| NCC[C@@H](CC=O)c1ccco1 | 66 |
| CC(C)[C@@H](Cc1ccco1)N=O | 232 |